Effects of one substituent (computed, gas phase, 298.15 K, machine-learned potential, ±0.5 kcal/mol)

Bond dissociation enthalpy

substituent: molecule | product | bond dissociation enthalpy (kcal/mol)
methoxycarbonyl: COC(=O)CNCO | COC(=O)CN[CH]O + [H] | 93.1
aminomethyl: NCCNCO | NCCN[CH]O + [H] | 93.7
methylthio: CSCNCO | CSCN[CH]O + [H] | 94.1
dimethylamino: CN(C)CNCO | CN(C)CN[CH]O + [H] | 94.2
isopropyl: CC(C)CNCO | CC(C)CN[CH]O + [H] | 94.3
methyl: CCNCO | CCN[CH]O + [H] | 94.3
acetyl: CC(=O)CNCO | CC(=O)CN[CH]O + [H] | 94.4
benzyl: OCNCCc1ccccc1 | O[CH]NCCc1ccccc1 + [H] | 94.5
cyclopropyl: OCNCC1CC1 | O[CH]NCC1CC1 + [H] | 94.6
vinyl: C=CCNCO | C=CCN[CH]O + [H] | 95.3
carbamoyl: NC(=O)CNCO | NC(=O)CN[CH]O + [H] | 95.3
hydroxymethyl: OCCNCO | O[CH]NCCO + [H] | 95.3
hydroxy: OCNCO | O[CH]NCO + [H] | 95.5
ethynyl: C#CCNCO | C#CCN[CH]O + [H] | 95.7
acetamido: CC(=O)NCNCO | CC(=O)NCN[CH]O + [H] | 95.8
trifluoromethyl: OCNCC(F)(F)F | O[CH]NCC(F)(F)F + [H] | 95.9
fluoro: OCNCF | O[CH]NCF + [H] | 96.2
nitro: O=[N+]([O-])CNCO | O=[N+]([O-])CN[CH]O + [H] | 96.6
chloro: OCNCCl | O[CH]NCCl + [H] | 96.7
methylsulfonyl: CS(=O)(=O)CNCO | CS(=O)(=O)CN[CH]O + [H] | 97.2

2-furyl: CC(=O)OC(Cc1ccco1)C(=O)O | CC(=O)OC([CH]c1ccco1)C(=O)O + [H] | 86.3
4-chlorophenyl: CC(=O)OC(Cc1ccc(Cl)cc1)C(=O)O | CC(=O)OC([CH]c1ccc(Cl)cc1)C(=O)O + [H] | 89.9
methoxycarbonyl: COC(=O)CC(OC(C)=O)C(=O)O | COC(=O)[CH]C(OC(C)=O)C(=O)O + [H] | 96.9
dihydroxyboryl: CC(=O)OC(CB(O)O)C(=O)O | CC(=O)OC([CH]B(O)O)C(=O)O + [H] | 98.8
2-hydroxyethyl: CC(=O)OC(CCCO)C(=O)O | CC(=O)OC([CH]CCO)C(=O)O + [H] | 99.6
H: CC(=O)OC(C)C(=O)O | [CH2]C(OC(C)=O)C(=O)O + [H] | 103.3

Deprotonation enthalpy

substituent: molecule | product | deprotonation enthalpy (kcal/mol)
4-cyanophenyl: CC(C)OC(=O)Cc1ccc(C#N)cc1 | CC(C)OC(=O)[CH-]c1ccc(C#N)cc1 | 338.3
cyano: CC(C)OC(=O)CC#N | CC(C)OC(=O)[CH-]C#N | 340.5
4-(trifluoromethyl)phenyl: CC(C)OC(=O)Cc1ccc(C(F)(F)F)cc1 | CC(C)OC(=O)[CH-]c1ccc(C(F)(F)F)cc1 | 342.7
phenyl: CC(C)OC(=O)Cc1ccccc1 | CC(C)OC(=O)[CH-]c1ccccc1 | 352.6
difluoromethyl: CC(C)OC(=O)CC(F)F | CC(C)OC(=O)[CH-]C(F)F | 353.6
4-methoxyphenyl: COc1ccc(CC(=O)OC(C)C)cc1 | COc1ccc([CH-]C(=O)OC(C)C)cc1 | 355.2
vinyl: C=CCC(=O)OC(C)C | C=C[CH-]C(=O)OC(C)C | 355.4
4-aminophenyl: CC(C)OC(=O)Cc1ccc(N)cc1 | CC(C)OC(=O)[CH-]c1ccc(N)cc1 | 356.7
trifluoromethoxy: CC(C)OC(=O)COC(F)(F)F | CC(C)OC(=O)[CH-]OC(F)(F)F | 358.2
acetamido: CC(=O)NCC(=O)OC(C)C | CC(=O)N[CH-]C(=O)OC(C)C | 359.9
trimethylsilyl: CC(C)OC(=O)C[Si](C)(C)C | CC(C)OC(=O)[CH-][Si](C)(C)C | 360.5
2-hydroxyethyl: CC(C)OC(=O)CCCO | CC(C)OC(=O)[CH-]CCO | 360.9
chloro: CC(C)OC(=O)CCl | CC(C)OC(=O)[CH-]Cl | 361.3
2-oxopropyl: CC(=O)CCC(=O)OC(C)C | CC(=O)C[CH-]C(=O)OC(C)C | 361.9
benzyl: CC(C)OC(=O)CCc1ccccc1 | CC(C)OC(=O)[CH-]Cc1ccccc1 | 366.3
methoxymethyl: COCCC(=O)OC(C)C | COC[CH-]C(=O)OC(C)C | 366.6
aminomethyl: CC(C)OC(=O)CCN | CC(C)OC(=O)[CH-]CN | 367.7
dimethylamino: CC(C)OC(=O)CN(C)C | CC(C)OC(=O)[CH-]N(C)C | 369.3
fluoro: CC(C)OC(=O)CF | CC(C)OC(=O)[CH-]F | 369.5
ethyl: CCCC(=O)OC(C)C | CC[CH-]C(=O)OC(C)C | 371.5